## Deprotonation enthalpies, computed (gas phase, 298.15 K, ±0.02 eV)

### COC(=O)c1cc(F)cc(CO)c1

{"ion_formed": "COC(=O)c1cc(F)cc(C[O-])c1", "atom": "O", "deprotonation_enthalpy_ev": 15.679}

### C=CC(OC=N)[N+](=O)[O-]

{"ion_formed": "C=C[C-](OC=N)[N+](=O)[O-]", "atom": "C", "deprotonation_enthalpy_ev": 14.692}

### CC1CC(C(C)C)C(=O)O1

{"ion_formed": "CC1C[C-](C(C)C)C(=O)O1", "atom": "C", "deprotonation_enthalpy_ev": 15.973}

### CS(=O)(=O)c1cc(C2CC2)[nH]n1

{"ion_formed": "CS(=O)(=O)c1cc(C2CC2)[n-]n1", "atom": "N", "deprotonation_enthalpy_ev": 14.491}
{"ion_formed": "[CH2-]S(=O)(=O)c1cc(C2CC2)[nH]n1", "atom": "C", "deprotonation_enthalpy_ev": 15.964}

### Oc1cccc(F)n1

{"ion_formed": "[O-]c1cccc(F)n1", "atom": "O", "deprotonation_enthalpy_ev": 14.777}

### C#CC=CC#CC

{"ion_formed": "[C-]#CC=CC#CC", "atom": "C", "deprotonation_enthalpy_ev": 16.038}

### C=Cc1cc(S(C)(=O)=O)on1

{"ion_formed": "C=Cc1cc(S([CH2-])(=O)=O)on1", "atom": "C", "deprotonation_enthalpy_ev": 15.292}

### C=COC(C=C)c1ccc(N)cc1

{"ion_formed": "C=COC(C=C)c1ccc([NH-])cc1", "atom": "N", "deprotonation_enthalpy_ev": 15.633}

### NCCS(=O)(=O)NCC(=O)O

{"ion_formed": "NCCS(=O)(=O)NCC(=O)[O-]", "atom": "O", "deprotonation_enthalpy_ev": 14.128}
{"ion_formed": "NCCS(=O)(=O)[N-]CC(=O)O", "atom": "N", "deprotonation_enthalpy_ev": 14.474}
{"ion_formed": "NCCS(=O)(=O)N[CH-]C(=O)O", "atom": "C", "deprotonation_enthalpy_ev": 15.077}
{"ion_formed": "NC[CH-]S(=O)(=O)NCC(=O)O", "atom": "C", "deprotonation_enthalpy_ev": 15.359}